Reaction enthalpies from bond strengths (computed, isolated molecules, 298.15 K, bond dissociation enthalpies in kcal/mol, machine-learned potential, ±0.4 kcal/mol)

C=CC=CC=CCl + hydrogen ([H][H]) -> hydrogen chloride (Cl) + C=CC=CC=C
Broken: Cl-C in C=CC=CC=CCl 96.2, H-H in hydrogen ([H][H]) 104.1
Formed: Cl-H in hydrogen chloride (Cl) 103.0, C-H in C=CC=CC=C 111.8
ΔH = 200.3 - 214.8 = -14.5 kcal/mol